## Electron affinities of radicals, computed (isolated molecules, 298.15 K, machine-learned potential, ±0.5 kcal/mol)

radical: anion | electron affinity (kcal/mol)
C#CCC(=C[CH]C#N)C1CC1: C#CCC(=C[CH-]C#N)C1CC1 | 42.8
O=C(CC(F)(F)F)NC[S]: O=C(CC(F)(F)F)NC[S-] | 63.6
O=C([CH]C(F)(F)F)NCS: O=C([CH-]C(F)(F)F)NCS | 64.9
[C]#CCC(=CCC#N)C1CC1: [C-]#CCC(=CCC#N)C1CC1 | 76.6
O=C(O)C1=C[N]c2cc(Cl)ccc21: O=C(O)c1c[n-]c2cc(Cl)ccc12 | 77.3
O=C(CC(F)(F)F)[N]CS: O=C(CC(F)(F)F)[N-]CS | 80.2
[O]C(=O)c1c[nH]c2cc(Cl)ccc12: O=C([O-])c1c[nH]c2cc(Cl)ccc12 | 84.0
ONCOC1=NN=N[N]1: ONCOc1nnn[n-]1 | 87.7